## Calculated geometry (isolated molecules, Å, at the energy minimum)

### Cc1ncc(CCCO)[nH]1, C7H12N2O

22
C7H12N2O
H 3.00 1.39 2.71
H -0.37 0.37 -2.12
C -1.23 -0.23 -1.80
C 1.30 0.97 1.55
O 0.23 -2.00 -1.06
C -0.89 -1.70 -1.90
C -0.62 0.80 0.46
H -2.45 1.00 -0.51
C 2.65 0.60 2.06
H -2.03 -0.05 -2.51
H -1.26 2.78 1.16
H -2.17 -0.62 0.11
H 0.82 -0.74 0.35
N 0.67 2.09 1.81
H 3.36 0.48 1.24
H -0.65 -1.95 -2.94
C -0.53 1.99 1.13
H 0.39 -2.95 -1.10
N 0.56 0.15 0.75
C -1.69 0.23 -0.40
H 2.63 -0.34 2.62
H -1.75 -2.30 -1.60

Rotational constants (GHz): 2.380, 0.868, 0.663

### Cc1ncc(CCO)nc1/C=N/O, C8H11N3O2

24
C8H11N3O2
H 0.23 -3.53 -2.69
H -0.18 1.10 -2.97
H 1.17 2.86 1.70
C 0.09 1.77 0.21
O -0.10 -3.36 -0.71
C -0.54 -1.56 -2.30
H 0.42 3.84 0.41
H 1.37 -2.46 -1.86
N -0.26 -0.59 -0.09
H -0.12 -0.97 2.36
O 0.11 0.29 4.31
N 0.04 1.97 -1.11
C 0.30 2.98 1.06
H -0.33 -1.27 -3.33
H 0.20 1.02 4.93
C -0.15 0.91 -1.90
N 0.11 0.94 3.08
C -0.06 0.46 0.72
H -1.59 -1.86 -2.25
H -0.17 -2.64 -0.07
H -0.55 3.14 1.72
C -0.31 -0.38 -1.41
C -0.02 0.09 2.14
C 0.32 -2.76 -1.92

Rotational constants (GHz): 1.152, 0.528, 0.369

### Cc1ncc(CCO)nc1/C=N\O, C8H11N3O2

24
C8H11N3O2
H 3.24 -2.18 0.79
C -1.94 -0.36 0.04
C 0.58 -0.26 -0.91
H 2.12 -0.89 -2.25
C -3.35 -0.43 0.55
H -3.38 -0.47 1.64
H 0.01 -2.07 -1.92
O 2.71 -1.95 0.03
N 0.19 0.70 -0.08
H -3.82 -1.33 0.15
C 2.00 -0.21 -1.41
H 0.70 2.13 0.77
C -0.30 -1.28 -1.25
N -0.80 2.73 1.79
N -1.55 -1.33 -0.79
H -2.49 1.71 1.69
H 2.84 0.06 0.55
H -3.93 0.44 0.23
O 0.50 2.86 1.40
C -1.48 1.73 1.32
C 2.98 -0.60 -0.32
H 2.22 0.80 -1.75
C -1.06 0.67 0.41
H 4.00 -0.48 -0.68

Rotational constants (GHz): 1.024, 0.633, 0.431

### Cc1ncc(CF)cc1CP(C)C, C10H15FNP

28
C10H15FNP
H -1.58 -0.21 2.43
C -1.31 -1.15 1.93
C -1.18 1.02 -2.04
C 2.54 -0.83 -1.18
H 2.93 -1.24 -2.11
C -0.73 1.01 -0.72
H -1.33 1.47 0.06
H 3.26 -0.10 -0.79
H 0.52 -0.03 3.88
H 2.07 -0.85 3.60
H -2.48 2.73 -2.14
H -2.66 1.58 -3.48
H 0.45 1.10 1.63
C 0.99 -0.95 3.52
H 0.68 -1.77 4.17
C 0.92 0.31 1.03
C 0.46 0.39 -0.39
H -1.70 -1.98 2.51
N 0.80 -0.17 -2.71
H 2.45 -1.63 -0.45
P 0.51 -1.33 1.79
F -3.52 1.07 -1.74
C 1.21 -0.18 -1.44
C -0.37 0.41 -2.99
H 2.00 0.44 1.11
C -2.47 1.68 -2.41
H -0.68 0.38 -4.03
H -1.76 -1.18 0.94

Rotational constants (GHz): 0.994, 0.450, 0.336